Tautomeric equilibria, computed (isolated molecules, 298.15 K, from a machine-learned potential, ±0.4 kcal/mol)

tautomer A                tautomer B              ΔH (A to B) (kcal/mol)  ΔG (A to B) (kcal/mol)
O=[N+]([O-])C1=CCC(=S)S1  O=[N+]([O-])c1ccc(S)s1  -11.1                   -11.4
OCC1=CCC(=S)S1            OCc1ccc(S)s1            -9.4                    -9.8